Conformers, computed (isolated molecules, atoms numbered as in the SMILES, hydrogens last, machine-learned potential, ±0.1 kcal/mol)

CC(=O)Cc1cc(Br)n[nH]1:

| conformer | shape | ΔE (kcal/mol) |
| --- | --- | --- |
| 1 | C1-C2-C4-C5 -157°; C2-C4-C5-C6 155°; hydrogen bond N10-H···O3 2.12 Å | 0.00 |
| 2 | C1-C2-C4-C5 -153°; C2-C4-C5-C6 149°; hydrogen bond N10-H···O3 2.15 Å | 0.03 |
| 3 | C1-C2-C4-C5 -61°; C2-C4-C5-C6 -62° | 2.59 |

CC(=O)Cc1cc(C(C)(C)C)n[nH]1:

| conformer | shape | ΔE (kcal/mol) |
| --- | --- | --- |
| 1 | C1-C2-C4-C5 156°; C2-C4-C5-C6 -151°; C6-C7-C8-C9 -119°; hydrogen bond N13-H···O3 2.15 Å | 0.00 |
| 2 | C1-C2-C4-C5 -158°; C2-C4-C5-C6 157°; C6-C7-C8-C9 6°; hydrogen bond N13-H···O3 2.13 Å | 0.02 |
| 3 | C1-C2-C4-C5 -103°; C2-C4-C5-C6 129°; C6-C7-C8-C9 -119° | 0.48 |

CC(=O)Cc1cc(C(C)=O)n[nH]1:

| conformer | shape | ΔE (kcal/mol) |
| --- | --- | --- |
| 1 | C1-C2-C4-C5 -156°; C2-C4-C5-C6 153°; C6-C7-C8-C9 179°; hydrogen bond N12-H···O3 2.12 Å | 0.00 |
| 2 | C1-C2-C4-C5 -161°; C2-C4-C5-C6 156°; C6-C7-C8-C9 -179°; hydrogen bond N12-H···O3 2.11 Å | 0.01 |
| 3 | C1-C2-C4-C5 -54°; C2-C4-C5-C6 -64°; C6-C7-C8-C9 -178° | 3.18 |

CC(=O)Cc1cc(C(F)(F)F)[nH]n1:

| conformer | shape | ΔE (kcal/mol) |
| --- | --- | --- |
| 1 | C1-C2-C4-C5 -77°; C2-C4-C5-C6 -72°; C6-C7-C8-F9 -159° | 0.00 |
| 2 | C1-C2-C4-C5 -80°; C2-C4-C5-C6 -69°; C6-C7-C8-F9 146° | 0.04 |
| 3 | C1-C2-C4-C5 36°; C2-C4-C5-C6 -113°; C6-C7-C8-F9 -179° | 1.09 |

CC(=O)Cc1cc(C)n[nH]1:

| conformer | shape | ΔE (kcal/mol) |
| --- | --- | --- |
| 1 | C1-C2-C4-C5 160°; C2-C4-C5-C6 -154°; hydrogen bond N10-H···O3 2.15 Å | 0.00 |
| 2 | C1-C2-C4-C5 -48°; C2-C4-C5-C6 -70° | 1.81 |

CC(=O)Cc1cc(C2CC2)[nH]n1:

| conformer | shape | ΔE (kcal/mol) |
| --- | --- | --- |
| 1 | C1-C2-C4-C5 74°; C2-C4-C5-C6 68°; C6-C7-C8-C9 95° | 0.00 |
| 2 | C1-C2-C4-C5 -73°; C2-C4-C5-C6 -69°; C6-C7-C8-C9 23° | 0.01 |
| 3 | C1-C2-C4-C5 -64°; C2-C4-C5-C6 -68°; C6-C7-C8-C9 25° | 0.06 |
| 4 | C1-C2-C4-C5 -51°; C2-C4-C5-C6 -73°; C6-C7-C8-C9 91° | 0.08 |
| 5 | C1-C2-C4-C5 -50°; C2-C4-C5-C6 -75°; C6-C7-C8-C9 -32° | 0.10 |